# Tautomeric equilibria (computed, isolated molecules, 298.15 K, ±0.4 kcal/mol)

| tautomer A | tautomer B | ΔH (A to B) (kcal/mol) | ΔG (A to B) (kcal/mol) | B at equilibrium (%) |
| --- | --- | --- | --- | --- |
| O=CCNC(=O)CBr | O=CCNC(O)=CBr | 23.2 | 23.7 | <1 |
| O=CCNC(=O)CBr | O=CCN=C(O)CBr | 15.8 | 16.5 | <1 |
| O=CCNC(=O)CBr | OC=CNC(O)=CBr | 30.5 | 29.7 | <1 |
| O=CCNC(=O)CBr | OC=CN=C(O)CBr | 16.2 | 17.0 | <1 |
| O=CCNC(=O)CCl | O=CCNC(O)=CCl | 24.5 | 24.9 | <1 |
| O=CCNC(=O)CCl | OC=CNC(O)=CCl | 29.7 | 30.2 | <1 |
| O=CCNC(=O)CCl | O=CCN=C(O)CCl | 16.9 | 17.7 | <1 |
| O=CCNC(=O)CCl | O=C(CCl)NC=CO | 4.2 | 5.3 | <1 |
| O=CCNC(=O)CO | O=CCNC(O)C=O | 19.7 | 20.1 | <1 |
| O=CCNC(=O)CO | O=CC(O)NC=CO | 25.3 | 25.6 | <1 |
| O=CCNC(=O)CO | OC=CNC(O)=CO | 32.3 | 32.9 | <1 |
| O=CCNC(=O)CO | O=CCNC(O)=CO | 26.5 | 27.3 | <1 |
| O=NOCC(=O)NCF | O=NOC=C(O)NCF | 22.0 | 22.1 | <1 |
| O=NOCC(=O)NCF | O=NOCC(O)=NCF | 14.2 | 14.6 | <1 |
| [N-]=[N+]=NCC(=O)NCS | [N-]=[N+]=NCC(O)=NCS | 14.6 | 15.3 | <1 |
| [N-]=[N+]=NCC(=O)NCS | [N-]=[N+]=NC=C(O)NCS | 21.2 | 21.4 | <1 |
| C=C(C)CC(=O)NO | C=C(C)CC(O)=NO | 2.1 | 2.0 | 3 |
| C=C(C)CC(=O)NO | C=C(C)CC(O)N=O | 25.6 | 25.7 | <1 |
| C=C(C)CC(=O)NO | C=C(C)C=C(O)NO | 19.4 | 19.7 | <1 |
| CC#CCC(=O)NO | CC#CC=C(O)NO | 16.5 | 16.6 | <1 |
| CC#CCC(=O)NO | CC#CCC(O)N=O | 25.8 | 25.5 | <1 |
| CC#CCC(=O)NO | CC#CCC(O)=NO | 4.1 | 4.1 | <1 |
| CC(=O)CCC(=O)NO | C=C(O)CCC(=O)NO | 12.7 | 13.5 | <1 |
| CC(=O)CCC(=O)NO | C=C(O)CC=C(O)NO | 35.2 | 35.9 | <1 |
| CC(=O)CCC(=O)NO | CC(=O)CCC(O)N=O | 26.6 | 26.2 | <1 |
| CC(=O)CCC(=O)NO | C=C(O)CCC(O)=NO | 20.3 | 21.0 | <1 |